Computed conformers (isolated molecules, atoms numbered as in the SMILES, hydrogens last, ±0.4 kJ/mol)

**NC(=O)CCc1cccc(O)c1**

conformer: shape | ΔE (kJ/mol)
1: H13-N1-C2-O3 -169°; N1-C2-C4-C5 -133°; C2-C4-C5-C6 66°; C4-C5-C6-C7 89°; C9-C10-O11-H22 -180° | 0.00
2: H13-N1-C2-O3 -6°; N1-C2-C4-C5 -136°; C2-C4-C5-C6 67°; C4-C5-C6-C7 91°; C9-C10-O11-H22 -180° | 0.02
3: H13-N1-C2-O3 168°; N1-C2-C4-C5 128°; C2-C4-C5-C6 -65°; C4-C5-C6-C7 93°; C9-C10-O11-H22 1° | 2.65
4: H13-N1-C2-O3 10°; N1-C2-C4-C5 123°; C2-C4-C5-C6 -66°; C4-C5-C6-C7 -90°; C9-C10-O11-H22 -1° | 3.52
5: H13-N1-C2-O3 167°; N1-C2-C4-C5 130°; C2-C4-C5-C6 -68°; C4-C5-C6-C7 87°; C9-C10-O11-H22 178° | 3.59

**C[Si](C)(C)n1cnnc1/C=N/O**

1: C1-Si2-N5-C6 117°; N8-C9-C10-N11 180°; C10-N11-O12-H24 180° | 0.00
2: C1-Si2-N5-C6 0°; N8-C9-C10-N11 -1°; C10-N11-O12-H24 180° | 23.87

**C=C[C@@H]1N[C@@H]1S**

1: C1-C2-C3-N4 -13°; N4-C5-S6-H13 89° | 0.00
2: C1-C2-C3-N4 -6°; N4-C5-S6-H13 -65° | 1.58
3: C1-C2-C3-N4 -5°; N4-C5-S6-H13 -161° | 2.67
4: C1-C2-C3-N4 143°; N4-C5-S6-H13 91° | 5.97